Enthalpies of homolysis of N#Cc1ccc(C(=O)O)cc1 (calculated, gas phase, 298.15 K, from a machine-learned potential, ±2 kJ/mol):

bond	radicals formed	enthalpy of homolysis (kJ/mol)
C-C	[C]#N + O=C(O)c1cc[c]cc1	554.7
C-C	N#Cc1cc[c]cc1 + O=[C]O	443.7
C-O	N#Cc1ccc([C]=O)cc1 + [OH]	461.1
C-H	N#Cc1[c]cc(C(=O)O)cc1 + [H]	480.7
C-H	N#Cc1c[c]c(C(=O)O)cc1 + [H]	484.0
O-H	N#Cc1ccc(C([O])=O)cc1 + [H]	462.3